**Computed geometry (isolated molecules, Å, at the energy minimum)**

21
C7H10O4
O -1.69 1.26 0.47
H 0.76 1.06 -0.29
C 0.69 -0.79 -1.51
C -3.43 2.38 1.58
C 0.11 0.27 -0.65
H -4.50 2.38 1.72
H -2.92 2.26 2.54
H 3.32 -2.09 1.26
C -1.18 0.26 -0.33
O -3.78 0.44 0.20
O 1.59 -1.65 -0.78
C 3.67 -2.08 0.23
H 3.58 -3.08 -0.17
O 3.15 -0.03 -0.92
C 2.81 -1.13 -0.55
H -1.89 -0.48 -0.65
C -3.04 1.25 0.68
H -0.08 -1.46 -1.87
H -3.10 3.32 1.15
H 1.23 -0.36 -2.35
H 4.70 -1.74 0.20
SMILES: CC(=O)O/C=C/COC(C)=O

21
C7H10O4
H -1.61 1.89 0.92
H -0.26 -0.57 4.25
H 2.14 0.37 -3.36
H 2.30 -1.38 -3.47
H 0.33 0.97 4.92
O 0.65 -0.86 -1.56
C -0.47 1.11 2.96
C 0.27 0.36 4.03
C -1.14 0.94 0.72
C 1.63 -0.54 -3.67
C -0.50 -1.01 -0.70
O -0.98 2.18 3.07
O -0.49 0.38 1.81
H 1.38 -0.50 -4.72
H 1.26 0.10 3.68
H -1.68 0.78 -1.26
H -0.11 -1.44 0.21
C 0.37 -0.70 -2.87
C -1.16 0.31 -0.45
O -0.75 -0.69 -3.31
H -1.20 -1.70 -1.17
SMILES: CC(=O)O/C=C\COC(C)=O

31
C11H14N2O4
C -0.23 2.06 0.50
O 1.76 1.03 -0.44
H -2.76 3.01 -1.57
H 1.62 1.68 1.52
O -4.95 2.76 -0.65
H 0.58 -2.50 -1.28
H 1.29 -1.64 1.12
H -0.28 2.84 -1.49
C -0.87 2.54 -0.64
H 2.06 -0.63 -2.14
H -2.99 1.46 2.41
H -0.49 1.26 2.47
C -2.38 1.76 1.57
H 2.04 -3.04 -2.14
N 1.22 -0.63 1.03
C 1.69 -0.27 -0.09
C 1.61 -4.57 -0.11
O -5.07 1.98 1.36
O 2.09 -3.24 -0.09
C -0.99 1.67 1.60
N -4.44 2.33 0.37
C 1.68 -2.53 -1.24
H 0.52 -4.60 -0.13
H 1.99 -5.11 -0.98
H 1.97 -5.06 0.79
C -2.25 2.64 -0.69
C 1.27 1.97 0.53
H 3.33 -1.18 -1.07
H 1.72 2.91 0.24
C -2.98 2.24 0.42
C 2.25 -1.13 -1.19
SMILES: COCCC(=N)OCc1ccc([N+](=O)[O-])cc1

23
C11H10FN
H -2.99 -0.89 -1.21
F -1.99 -2.54 -2.92
H 1.23 2.75 1.27
H -1.70 0.89 -0.06
C -1.21 0.25 -0.78
C 0.76 -0.42 -1.97
H -0.47 2.52 0.87
C 0.15 0.44 -1.07
H 2.08 1.78 -1.91
H -0.41 -0.84 4.48
C 0.92 1.54 -0.43
C 0.33 0.01 2.70
N 1.91 2.14 -0.97
C 0.25 -1.09 3.66
C 0.50 2.01 0.95
C 0.05 -1.43 -2.60
H 0.52 -2.11 -3.30
H -0.14 -1.99 3.18
C -1.29 -1.57 -2.31
C 0.40 0.92 1.92
C -1.94 -0.74 -1.41
H 1.82 -0.32 -2.18
H 1.23 -1.32 4.07
SMILES: CC#CCC(=N)c1ccc(F)cc1

37
C15H16N4OS
H 1.60 -1.68 -1.50
O 0.99 -1.22 1.71
H -0.63 -2.91 1.79
C -3.46 -3.39 3.33
H 3.59 2.36 -3.98
H 2.37 -0.04 0.10
H -0.39 0.91 -0.15
H 2.15 2.26 -0.54
C -1.92 -1.31 2.46
C 2.50 -0.10 -2.75
H -4.85 -1.93 4.07
C -1.64 1.06 2.22
H 0.58 1.92 -3.78
C -2.86 1.22 2.90
H 2.46 3.33 -3.02
N 1.83 1.58 -1.21
C -1.56 -2.67 2.28
H 3.39 -0.72 -2.76
C -3.92 -2.12 3.56
H -1.08 1.93 1.91
C 0.17 -0.41 1.31
C -1.15 -0.21 1.99
C 2.82 1.34 -2.25
H -4.04 -4.25 3.65
C 2.67 2.33 -3.40
N -2.30 -3.68 2.69
H 3.84 1.36 -1.85
H 1.51 2.26 -5.26
N 0.38 0.40 0.24
N -3.60 0.23 3.34
C 1.45 -0.63 -1.77
S 1.92 0.04 -4.47
H -3.23 2.22 3.09
C -3.14 -1.03 3.12
C 1.54 1.80 -4.27
H 0.45 -0.52 -2.19
C 1.57 0.30 -0.57
SMILES: O=C(N[C@H]1C[C@H]2SCC[C@H]2N1)c1ccnc2ccncc12

37
C15H16N4OS
H 0.96 3.61 -5.49
C -0.99 -3.73 2.88
C 0.44 -0.52 1.66
H -1.04 0.81 2.60
C 2.70 0.79 -3.42
H 2.78 -0.23 -1.51
S -3.05 -1.93 3.22
C -1.01 -0.14 2.08
H -0.74 3.08 -0.93
H 1.21 -2.18 2.57
C -2.51 -3.70 3.18
C 1.19 2.47 -3.67
H 0.90 -0.94 -0.35
H 3.50 0.19 -3.84
C -1.37 -1.35 2.92
H -1.31 -2.52 1.16
C 0.70 2.32 -2.35
H -0.88 5.00 -4.56
N 2.19 1.71 -4.19
H -0.84 -1.30 3.88
N 0.60 -1.98 1.80
H 1.16 0.01 2.29
H -3.07 -4.20 2.40
C -0.75 -2.46 2.10
C 0.60 3.47 -4.48
N -0.90 4.09 -2.70
C -0.41 4.23 -3.96
H -0.74 -4.64 2.33
C 0.86 1.11 -0.12
H -0.42 -3.72 3.80
H -2.74 -4.16 4.13
C -0.36 3.17 -1.93
O 0.67 2.05 0.64
C 1.29 1.31 -1.54
C 2.28 0.54 -2.09
H -1.65 -0.08 1.20
N 0.73 -0.18 0.27
SMILES: O=C(N[C@H]1C[C@H]2SCC[C@@H]2N1)c1ccnc2ccncc12